Relaxed molecules: calculated positions (Å); atoms in the order of the SMILES, hydrogens last

Positions:
O1 2.70 -0.28 -0.37
C2 1.57 0.06 -0.64
Si3 0.89 -0.24 -2.42
C4 0.71 0.73 0.43
C5 -0.62 0.04 0.58
O6 -1.22 -0.41 -0.38
C7 -1.20 -0.09 1.96
O8 -2.47 -0.68 1.94
H9 0.32 -1.60 -2.49
H10 -0.11 0.78 -2.78
H11 2.06 -0.14 -3.30
H12 1.26 0.76 1.37
H13 0.50 1.75 0.12
H14 -0.50 -0.67 2.56
H15 -1.25 0.91 2.41
H16 -2.63 -0.92 1.02

Bonds of each atom but hydrogen, with their lengths:
O1: C2 1.21
C2: O1 1.21, Si3 1.93, C4 1.53
Si3: C2 1.93, H9 1.48, H10 1.47, H11 1.47
C4: C2 1.53, C5 1.51, H12 1.09, H13 1.09
C5: C4 1.51, O6 1.22, C7 1.50
O6: C5 1.22
C7: C5 1.50, O8 1.40, H14 1.09, H15 1.10
O8: C7 1.40, H16 0.96

Double bonds: O1=C2, C5=O6

SMILES: O=C([SiH3])CC(=O)CO

---

Positions:
C1 0.58 0.36 -2.16
S2 -1.12 0.32 -1.56
O3 -1.50 1.72 -1.25
C4 -0.72 -0.42 0.04
C5 -0.49 0.48 1.21
C6 0.97 0.60 1.58
O7 1.88 0.26 0.88
N8 -0.71 -1.70 0.04
O9 -0.39 -2.20 1.30
H10 0.54 0.86 -3.13
H11 1.20 0.90 -1.46
H12 0.92 -0.67 -2.27
H13 -1.05 0.12 2.07
H14 -0.86 1.48 0.96
H15 1.15 1.06 2.57
H16 -0.43 -3.15 1.17

Bonds of each atom but hydrogen, with their lengths:
C1: S2 1.80, H10 1.09, H11 1.08, H12 1.09
S2: C1 1.80, O3 1.48, C4 1.81
O3: S2 1.48
C4: S2 1.81, C5 1.49, N8 1.28
C5: C4 1.49, C6 1.51, H13 1.09, H14 1.10
C6: C5 1.51, O7 1.20, H15 1.11
O7: C6 1.20
N8: C4 1.28, O9 1.39
O9: N8 1.39, H16 0.96

Double bonds: S2=O3, C4=N8, C6=O7

SMILES: C[S@](=O)/C(CC=O)=N/O

---

Positions:
C1 0.10 -2.44 1.51
O2 0.27 -1.08 1.16
C3 0.84 -0.87 -0.11
O4 0.01 -1.37 -1.14
Si5 2.53 -1.73 -0.39
C6 1.00 0.66 -0.22
C7 -0.33 1.37 -0.24
C8 -1.01 1.67 0.94
C9 -2.25 2.29 0.86
N10 -2.86 2.60 -0.29
C11 -2.20 2.31 -1.41
C12 -0.95 1.70 -1.44
H13 1.07 -2.93 1.69
H14 -0.43 -2.99 0.73
H15 -0.47 -2.46 2.43
H16 -0.81 -0.85 -1.14
H17 3.14 -1.13 -1.59
H18 3.38 -1.48 0.79
H19 2.36 -3.18 -0.58
H20 1.60 1.00 0.62
H21 1.54 0.88 -1.14
H22 -0.58 1.43 1.90
H23 -2.79 2.53 1.76
H24 -2.70 2.57 -2.34
H25 -0.47 1.49 -2.38

Bonds of each atom but hydrogen, with their lengths:
C1: O2 1.41, H13 1.10, H14 1.09, H15 1.08
O2: C1 1.41, C3 1.41
C3: O2 1.41, O4 1.41, Si5 1.92, C6 1.54
O4: C3 1.41, H16 0.97
Si5: C3 1.92, H17 1.47, H18 1.48, H19 1.47
C6: C3 1.54, C7 1.51, H20 1.09, H21 1.09
C7: C6 1.51, C8 1.39, C12 1.39
C8: C7 1.39, C9 1.39, H22 1.08
C9: C8 1.39, N10 1.34, H23 1.08
N10: C9 1.34, C11 1.33
C11: N10 1.33, C12 1.39, H24 1.09
C12: C7 1.39, C11 1.39, H25 1.08

Aromatic bonds: C7:C8, C7:C12, C8:C9, C9:N10, N10:C11, C11:C12

SMILES: CO[C@](O)([SiH3])Cc1ccncc1